**Computed heats of reaction (gas phase, 298.15 K, machine-learned potential, ±3 kJ/mol)**

{"reaction": "C=CCNC(=O)OCO + water (O) -> C=CCNC(=O)O + OCO", "delta_h_kj_per_mol": 16.5, "delta_g_kj_per_mol": 9.5}
{"reaction": "C=CCNC(=O)OCO + hydrogen chloride (Cl) -> O=C(NCCCCl)OCO", "delta_h_kj_per_mol": -61.5, "delta_g_kj_per_mol": -16.5}
{"reaction": "C=CCNC(=O)OCO + bromine (BrBr) -> O=C(NCC(Br)CBr)OCO", "delta_h_kj_per_mol": -126.1, "delta_g_kj_per_mol": -76.4}
{"reaction": "C=CCNC(=O)OCO + chlorine (ClCl) -> C=CC(Cl)NC(=O)OCO + hydrogen chloride (Cl)", "delta_h_kj_per_mol": -127.4, "delta_g_kj_per_mol": -124.5}
{"reaction": "C=CCNC(=O)OCO + methane (C) -> ethylene (C=C) + CCNC(=O)OCO", "delta_h_kj_per_mol": 17.8, "delta_g_kj_per_mol": 12.3}
{"reaction": "C=CCNC(=O)OCO + water (O) -> C=CCN + O=C(O)OCO", "delta_h_kj_per_mol": 38.9, "delta_g_kj_per_mol": 34.5}
{"reaction": "C=CCNC(=O)OCO + methane (C) -> propene (C=CC) + CNC(=O)OCO", "delta_h_kj_per_mol": 15.4, "delta_g_kj_per_mol": 3.2}
{"reaction": "C=CCNC(=O)OCO + hydrogen ([H][H]) -> CCCNC(=O)OCO", "delta_h_kj_per_mol": -129.8, "delta_g_kj_per_mol": -93.8}
{"reaction": "C=CCOC(=O)NCF + water (O) -> O=C(NCF)OCCCO", "delta_h_kj_per_mol": -43.3, "delta_g_kj_per_mol": 8.5}
{"reaction": "C=CCOC(=O)NCF + hydrogen chloride (Cl) -> O=C(NCF)OCCCCl", "delta_h_kj_per_mol": -61.5, "delta_g_kj_per_mol": -15.7}
{"reaction": "C=CCOC(=O)NCF + hydrogen bromide (Br) -> CC(Br)COC(=O)NCF", "delta_h_kj_per_mol": -77.6, "delta_g_kj_per_mol": -30.0}
{"reaction": "C=CCOC(=O)NCF + water (O) -> C=CCOC(=O)O + NCF", "delta_h_kj_per_mol": 18.6, "delta_g_kj_per_mol": 14.2}
{"reaction": "C=CCOC(=O)NCF + hydrogen bromide (Br) -> O=C(NCF)OCCCBr", "delta_h_kj_per_mol": -75.7, "delta_g_kj_per_mol": -27.7}
{"reaction": "C=CCOC(=O)NCF + methane (C) -> ethylene (C=C) + CCOC(=O)NCF", "delta_h_kj_per_mol": 14.3, "delta_g_kj_per_mol": 10.5}
{"reaction": "C=CCOC(=O)NCF + bromine (BrBr) -> O=C(NCF)OCC(Br)CBr", "delta_h_kj_per_mol": -119.0, "delta_g_kj_per_mol": -68.3}
{"reaction": "C=CCOC(=O)NCF + 1,3-butadiene (C=CC=C) -> O=C(NCF)OCC1CC=CCC1", "delta_h_kj_per_mol": -170.5, "delta_g_kj_per_mol": -107.2}
{"reaction": "C=CCOC(=O)NCN + hydrogen bromide (Br) -> NCNC(=O)OCCCBr", "delta_h_kj_per_mol": -74.1, "delta_g_kj_per_mol": -27.5}
{"reaction": "C=CCOC(=O)NCN + hydrogen chloride (Cl) -> NCNC(=O)OCCCCl", "delta_h_kj_per_mol": -66.0, "delta_g_kj_per_mol": -22.3}
{"reaction": "C=CCOC(=O)NCN + hydrogen bromide (Br) -> CC(Br)COC(=O)NCN", "delta_h_kj_per_mol": -86.3, "delta_g_kj_per_mol": -39.9}
{"reaction": "C=CCOC(=O)NCN + bromine (BrBr) -> NCNC(=O)OCC(Br)CBr", "delta_h_kj_per_mol": -121.8, "delta_g_kj_per_mol": -73.0}
{"reaction": "C=CCOC(=O)NCN + hydrogen chloride (Cl) -> CC(Cl)COC(=O)NCN", "delta_h_kj_per_mol": -74.2, "delta_g_kj_per_mol": -29.4}
{"reaction": "C=CCOC(=O)NCN + chlorine (ClCl) -> C=CC(Cl)OC(=O)NCN + hydrogen chloride (Cl)", "delta_h_kj_per_mol": -126.8, "delta_g_kj_per_mol": -124.2}
{"reaction": "C=CCOC(=O)NCN + water (O) -> CC(O)COC(=O)NCN", "delta_h_kj_per_mol": -63.3, "delta_g_kj_per_mol": -14.0}
{"reaction": "C=CCOC(=O)NCN + methane (C) -> ethylene (C=C) + CCOC(=O)NCN", "delta_h_kj_per_mol": 13.4, "delta_g_kj_per_mol": 9.7}
{"reaction": "C=CCOC(=O)NCS + hydrogen ([H][H]) -> CCCOC(=O)NCS", "delta_h_kj_per_mol": -133.1, "delta_g_kj_per_mol": -96.6}
{"reaction": "C=CCOC(=O)NCS + chlorine (ClCl) -> C=CCOC(=O)NC(S)Cl + hydrogen chloride (Cl)", "delta_h_kj_per_mol": -112.2, "delta_g_kj_per_mol": -109.3}
{"reaction": "C=CCOC(=O)NCS + bromine (BrBr) -> O=C(NCS)OCC(Br)CBr", "delta_h_kj_per_mol": -122.2, "delta_g_kj_per_mol": -70.7}
{"reaction": "C=CCOC(=O)NCS + hydrogen bromide (Br) -> CC(Br)COC(=O)NCS", "delta_h_kj_per_mol": -85.4, "delta_g_kj_per_mol": -37.8}
{"reaction": "C=CCOC(=O)NCS + hydrogen chloride (Cl) -> O=C(NCS)OCCCCl", "delta_h_kj_per_mol": -67.7, "delta_g_kj_per_mol": -20.9}
{"reaction": "C=CCOC(=O)NCS + hydrogen bromide (Br) -> O=C(NCS)OCCCBr", "delta_h_kj_per_mol": -78.8, "delta_g_kj_per_mol": -30.6}
{"reaction": "C=CCOC(=O)NCS + methane (C) -> ethylene (C=C) + CCOC(=O)NCS", "delta_h_kj_per_mol": 13.4, "delta_g_kj_per_mol": 10.3}
{"reaction": "C=CCOC(=O)NCS + water (O) -> C=CCOC(=O)O + NCS", "delta_h_kj_per_mol": 32.5, "delta_g_kj_per_mol": 27.1}
{"reaction": "CCCNC(=O)OC + water (O) -> CCCN + COC(=O)O", "delta_h_kj_per_mol": 38.0, "delta_g_kj_per_mol": 34.8}
{"reaction": "CCCNC(=O)OC + chlorine (ClCl) -> CCCNC(=O)OCCl + hydrogen chloride (Cl)", "delta_h_kj_per_mol": -116.5, "delta_g_kj_per_mol": -111.1}
{"reaction": "CCCNC(=O)OC + chlorine (ClCl) -> COC(=O)NCC(C)Cl + hydrogen chloride (Cl)", "delta_h_kj_per_mol": -136.7, "delta_g_kj_per_mol": -132.0}
{"reaction": "CCCNC(=O)OC + water (O) -> CCCNC(=O)O + methanol (CO)", "delta_h_kj_per_mol": 17.0, "delta_g_kj_per_mol": 12.5}
{"reaction": "CCCNC(=O)OC + methane (C) -> propane (CCC) + CNC(=O)OC", "delta_h_kj_per_mol": 20.5, "delta_g_kj_per_mol": 12.1}
{"reaction": "CCCNC(=O)OC + methane (C) -> ethane (CC) + CCNC(=O)OC", "delta_h_kj_per_mol": 11.6, "delta_g_kj_per_mol": 8.4}
{"reaction": "CCCNC(=O)OCC + chlorine (ClCl) -> CCCNC(=O)OCCCl + hydrogen chloride (Cl)", "delta_h_kj_per_mol": -115.8, "delta_g_kj_per_mol": -111.0}
{"reaction": "CCCNC(=O)OCC + water (O) -> CCCNC(=O)O + ethanol (CCO)", "delta_h_kj_per_mol": 16.7, "delta_g_kj_per_mol": 9.7}
{"reaction": "CCCNC(=O)OCC + water (O) -> CCCN + CCOC(=O)O", "delta_h_kj_per_mol": 37.5, "delta_g_kj_per_mol": 32.1}
{"reaction": "CCCNC(=O)OCC + chlorine (ClCl) -> CCOC(=O)NC(Cl)CC + hydrogen chloride (Cl)", "delta_h_kj_per_mol": -136.0, "delta_g_kj_per_mol": -131.9}
{"reaction": "CCCNC(=O)OCC + methane (C) -> ethane (CC) + CCNC(=O)OCC", "delta_h_kj_per_mol": 11.6, "delta_g_kj_per_mol": 7.8}
{"reaction": "CCCNC(=O)OCF + chlorine (ClCl) -> CCCNC(=O)OC(F)Cl + hydrogen chloride (Cl)", "delta_h_kj_per_mol": -120.5, "delta_g_kj_per_mol": -116.1}
{"reaction": "CCCNC(=O)OCF + water (O) -> CCCN + O=C(O)OCF", "delta_h_kj_per_mol": 44.5, "delta_g_kj_per_mol": 40.5}
{"reaction": "CCCNC(=O)OCF + water (O) -> CCCNC(=O)O + OCF", "delta_h_kj_per_mol": 1.4, "delta_g_kj_per_mol": -4.1}
{"reaction": "CCCNC(=O)OCF + methane (C) -> ethane (CC) + CCNC(=O)OCF", "delta_h_kj_per_mol": 11.7, "delta_g_kj_per_mol": 8.1}
{"reaction": "CCCNC(=O)OCF + chlorine (ClCl) -> O=C(NCCCCl)OCF + hydrogen chloride (Cl)", "delta_h_kj_per_mol": -123.8, "delta_g_kj_per_mol": -119.0}
{"reaction": "CCCNC(=O)OCF + methane (C) -> propane (CCC) + CNC(=O)OCF", "delta_h_kj_per_mol": 20.9, "delta_g_kj_per_mol": 11.9}
{"reaction": "CCCNC(=O)OCO + methane (C) -> propane (CCC) + CNC(=O)OCO", "delta_h_kj_per_mol": 20.6, "delta_g_kj_per_mol": 10.2}
{"reaction": "CCCNC(=O)OCO + water (O) -> CCCN + O=C(O)OCO", "delta_h_kj_per_mol": 42.5, "delta_g_kj_per_mol": 37.0}
{"reaction": "CCCNC(=O)OCO + water (O) -> CCCNC(=O)O + OCO", "delta_h_kj_per_mol": 16.0, "delta_g_kj_per_mol": 8.5}
{"reaction": "CCCNC(=O)OCO + chlorine (ClCl) -> CCC(Cl)NC(=O)OCO + hydrogen chloride (Cl)", "delta_h_kj_per_mol": -133.0, "delta_g_kj_per_mol": -130.5}
{"reaction": "CCCNC(=O)OCO -> CCCNC(=O)OC=O + hydrogen ([H][H])", "delta_h_kj_per_mol": 56.1, "delta_g_kj_per_mol": 15.7}
{"reaction": "CCCNC(=O)OCO + chlorine (ClCl) -> CCCNC(=O)OC(O)Cl + hydrogen chloride (Cl)", "delta_h_kj_per_mol": -127.9, "delta_g_kj_per_mol": -124.2}
{"reaction": "CCCNC(=O)OCS + water (O) -> CCCNC(=O)O + OCS", "delta_h_kj_per_mol": 13.0, "delta_g_kj_per_mol": 5.2}
{"reaction": "CCCNC(=O)OCS + chlorine (ClCl) -> CCCNC(=O)OC(S)Cl + hydrogen chloride (Cl)", "delta_h_kj_per_mol": -107.4, "delta_g_kj_per_mol": -105.3}
{"reaction": "CCCNC(=O)OCS + methane (C) -> ethane (CC) + CCNC(=O)OCS", "delta_h_kj_per_mol": 11.7, "delta_g_kj_per_mol": 8.0}
{"reaction": "CCCNC(=O)OCS + chlorine (ClCl) -> CC(Cl)CNC(=O)OCS + hydrogen chloride (Cl)", "delta_h_kj_per_mol": -135.4, "delta_g_kj_per_mol": -130.7}
{"reaction": "CCCNC(=O)OCS + water (O) -> CCCN + O=C(O)OCS", "delta_h_kj_per_mol": 42.2, "delta_g_kj_per_mol": 37.8}
{"reaction": "CCCOC(=O)NC + water (O) -> CCCOC(=O)O + methylamine (CN)", "delta_h_kj_per_mol": 35.5, "delta_g_kj_per_mol": 34.3}
{"reaction": "CCCOC(=O)NC + water (O) -> 1-propanol (CCCO) + CNC(=O)O", "delta_h_kj_per_mol": 16.8, "delta_g_kj_per_mol": 11.0}
{"reaction": "CCCOC(=O)NC + methane (C) -> ethane (CC) + CCOC(=O)NC", "delta_h_kj_per_mol": 10.6, "delta_g_kj_per_mol": 7.6}
{"reaction": "CCCOC(=O)NC + methane (C) -> propane (CCC) + CNC(=O)OC", "delta_h_kj_per_mol": 23.1, "delta_g_kj_per_mol": 15.8}
{"reaction": "CCCOC(=O)NC + chlorine (ClCl) -> CNC(=O)OCCCCl + hydrogen chloride (Cl)", "delta_h_kj_per_mol": -122.4, "delta_g_kj_per_mol": -118.5}
{"reaction": "CCCOC(=O)NC + chlorine (ClCl) -> CNC(=O)OCC(C)Cl + hydrogen chloride (Cl)", "delta_h_kj_per_mol": -129.8, "delta_g_kj_per_mol": -126.4}
{"reaction": "CCCOC(=O)NCC + chlorine (ClCl) -> CCNC(=O)OC(Cl)CC + hydrogen chloride (Cl)", "delta_h_kj_per_mol": -133.1, "delta_g_kj_per_mol": -130.4}
{"reaction": "CCCOC(=O)NCC + methane (C) -> ethane (CC) + CCNC(=O)OCC", "delta_h_kj_per_mol": 10.7, "delta_g_kj_per_mol": 7.3}
{"reaction": "CCCOC(=O)NCC + water (O) -> 1-propanol (CCCO) + CCNC(=O)O", "delta_h_kj_per_mol": 16.9, "delta_g_kj_per_mol": 10.3}
{"reaction": "CCCOC(=O)NCC + chlorine (ClCl) -> CCNC(=O)OCCCCl + hydrogen chloride (Cl)", "delta_h_kj_per_mol": -119.4, "delta_g_kj_per_mol": -115.7}
{"reaction": "CCCOC(=O)NCC + water (O) -> CCCOC(=O)O + ethylamine (CCN)", "delta_h_kj_per_mol": 36.6, "delta_g_kj_per_mol": 32.4}
{"reaction": "CCCOC(=O)NCN + water (O) -> 1-propanol (CCCO) + NCNC(=O)O", "delta_h_kj_per_mol": 17.4, "delta_g_kj_per_mol": 11.3}
{"reaction": "CCCOC(=O)NCN + chlorine (ClCl) -> NCNC(=O)OCCCCl + hydrogen chloride (Cl)", "delta_h_kj_per_mol": -117.5, "delta_g_kj_per_mol": -115.7}
{"reaction": "CCCOC(=O)NCN + methane (C) -> ethane (CC) + CCOC(=O)NCN", "delta_h_kj_per_mol": 10.7, "delta_g_kj_per_mol": 7.4}
{"reaction": "CCCOC(=O)NCN + water (O) -> CCCOC(=O)O + NCN", "delta_h_kj_per_mol": 37.2, "delta_g_kj_per_mol": 34.3}
{"reaction": "CCCOC(=O)NCN + chlorine (ClCl) -> CCCOC(=O)NC(N)Cl + hydrogen chloride (Cl)", "delta_h_kj_per_mol": -130.0, "delta_g_kj_per_mol": -126.3}